Enthalpies of isomers of C10H8Cl2, computed (isolated molecules, 298.15 K, ±0.2 kcal/mol)

isomer	enthalpy above the lowest of these (kcal/mol)
C=C(Cl)/C=C\c1ccc(Cl)cc1	5.5
C=C(Cl)/C=C/c1ccc(Cl)cc1	0.0